**Electron affinities of radicals (calculated, isolated molecules, 298.15 K, ±3 kJ/mol)**

radical                               anion                                  electron affinity (kJ/mol)
C[N]C1CCC1                            C[N-]C1CCC1                            77.0
[NH]Nc1cc(S(N)(=O)=O)cc(C(N)=O)c1N    [NH-]Nc1cc(S(N)(=O)=O)cc(C(N)=O)c1N    120.1
N[N]c1cc(S(N)(=O)=O)cc(C(N)=O)c1N     N[N-]c1cc(S(N)(=O)=O)cc(C(N)=O)c1N     192.7
[NH]S(=O)(=O)c1cc(NN)c(N)c(C(N)=O)c1  [NH-]S(=O)(=O)c1cc(NN)c(N)c(C(N)=O)c1  337.1
[NH]C(=O)c1cc(S(N)(=O)=O)cc(NN)c1N    [NH-]C(=O)c1cc(S(N)(=O)=O)cc(NN)c1N    347.0
[NH]c1c(NN)cc(S(N)(=O)=O)cc1C(N)=O    [NH-]c1c(NN)cc(S(N)(=O)=O)cc1C(N)=O    263.9
COCC=CB([O])O                         COCC=CB([O-])O                         291.0